Geometry of C=C[C@H](CC(=O)O)OC(=O)CC(C)=O, C9H12O5, calculated (gas phase, Å, at the energy minimum)

26
C=C[C@H](CC(=O)O)OC(=O)CC(C)=O C9H12O5
C -1.32 2.06 -0.17
H -1.88 0.08 0.47
O 3.76 -0.62 0.14
H 2.11 -0.13 1.95
H -1.21 4.20 2.18
H 2.00 -3.15 -0.36
H 1.37 -1.84 -1.32
H -2.26 2.33 -0.65
O -1.14 3.93 1.26
C -1.36 2.60 1.24
C -2.00 -1.06 -1.87
C -1.15 0.56 -0.18
C -1.23 -0.01 -1.56
H -2.04 -1.45 -2.88
H -2.60 -1.55 -1.12
O -0.52 -1.70 1.11
H -0.52 2.55 -0.72
H -0.61 0.46 -2.32
C 2.27 -2.21 -0.83
C 2.71 -1.22 0.21
O 0.17 0.32 0.35
O -1.59 1.96 2.23
H 3.05 -2.35 -1.56
C 0.35 -0.87 0.97
C 1.78 -1.02 1.41
H 1.84 -1.89 2.05

Rotational constants (GHz): 0.916, 0.426, 0.356